Relaxed molecules, computed positions (Å). Atoms in the order of the SMILES, hydrogens last

COC(=O)[C@@H]1C=CCCC1

22
COC(=O)[C@@H]1C=CCCC1
C 2.121 -1.958 2.076
O 1.872 -0.805 1.264
C 0.954 -0.992 0.301
O 0.402 -2.045 0.111
C 0.730 0.284 -0.488
C 0.220 1.368 0.430
C -1.015 1.867 0.350
C -2.047 1.384 -0.626
C -1.660 0.045 -1.242
C -0.200 0.057 -1.676
H 2.482 -2.781 1.463
H 2.875 -1.654 2.792
H 1.211 -2.266 2.583
H 1.720 0.585 -0.842
H 0.910 1.743 1.175
H -1.296 2.669 1.021
H -2.178 2.137 -1.410
H -3.012 1.305 -0.121
H -1.802 -0.751 -0.509
H -2.304 -0.180 -2.091
H -0.042 0.868 -2.391
H 0.061 -0.878 -2.170

CC[C@H]1C=C[C@H](CO)C=C1

24
CC[C@H]1C=C[C@H](CO)C=C1
C -2.706 0.643 0.339
C -2.382 -0.636 -0.418
C -0.871 -0.893 -0.577
C -0.212 0.196 -1.368
C 0.805 0.935 -0.924
C 1.445 0.755 0.420
C 2.945 0.468 0.286
O 3.212 -0.721 -0.430
C 0.789 -0.337 1.212
C -0.216 -1.087 0.757
H -2.283 0.621 1.343
H -3.782 0.778 0.427
H -2.295 1.513 -0.173
H -2.831 -0.602 -1.414
H -2.826 -1.493 0.095
H -0.777 -1.829 -1.141
H -0.612 0.384 -2.358
H 1.226 1.701 -1.562
H 1.371 1.694 0.983
H 3.389 0.427 1.286
H 3.429 1.272 -0.267
H 2.608 -1.396 -0.109
H 1.192 -0.528 2.202
H -0.624 -1.867 1.391

C#CC/C=C/C(=O)CC1CCC1

26
C#CC/C=C/C(=O)CC1CCC1
C 3.107 -3.452 -2.106
C 2.164 -3.753 -1.420
C 1.017 -4.106 -0.588
C 0.176 -2.941 -0.156
C 0.395 -1.663 -0.467
C -0.515 -0.595 0.023
O -1.488 -0.839 0.710
C -0.160 0.816 -0.386
C -1.069 1.863 0.205
C -0.739 3.353 -0.035
C -1.216 3.639 1.407
C -0.996 2.143 1.722
H 3.942 -3.197 -2.710
H 1.366 -4.636 0.301
H 0.384 -4.816 -1.125
H -0.683 -3.172 0.462
H 1.241 -1.378 -1.081
H -0.168 0.852 -1.482
H 0.880 0.998 -0.094
H -2.104 1.658 -0.072
H -1.239 3.865 -0.855
H 0.339 3.500 -0.126
H -2.274 3.893 1.427
H -0.663 4.373 1.990
H 0.013 1.964 2.097
H -1.710 1.633 2.362

C[Si](C)(C)[C@@H]1COO1

20
C[Si](C)(C)[C@@H]1COO1
C -0.795 1.151 1.304
Si -0.522 -0.218 0.070
C -1.892 -0.261 -1.192
C -0.337 -1.870 0.921
C 1.085 0.125 -0.864
C 2.320 0.666 -0.168
O 2.433 1.683 -1.191
O 1.026 1.386 -1.609
H -0.028 1.153 2.079
H -0.777 2.122 0.809
H -1.762 1.039 1.797
H -2.862 -0.399 -0.713
H -1.750 -1.078 -1.901
H -1.924 0.671 -1.757
H -1.254 -2.144 1.444
H 0.470 -1.853 1.655
H -0.119 -2.660 0.201
H 1.353 -0.678 -1.559
H 3.205 0.035 -0.131
H 2.132 1.127 0.803